Proton affinities (computed, isolated molecules, 298.15 K, machine-learned potential, ±1.8 kJ/mol)

COCC(=N)N(C)C

ion formed: atom | proton affinity (kJ/mol)
COCC(=[NH2+])N(C)C: N | 1022

O=P(O)(O)CF

OP(O)(=[OH+])CF: O | 827
O=P(O)([OH2+])CF: O | 695

O=C(O)CBS

OC(=[OH+])CBS: O | 802
O=C(O)CB[SH2+]: S | 737